Heats of reaction (calculated, isolated molecules, 298.15 K, from a machine-learned potential, ±3 kJ/mol)

| reaction | type | heat of reaction (kJ/mol) | ΔG (kJ/mol) |
| --- | --- | --- | --- |
| CC(Br)(CC(N)=O)C(=O)O → CC(=CC(N)=O)C(=O)O + Br (hydrogen bromide) | reverse of the addition of hydrogen bromide to the C=C bond | 59.7 | 14.3 |
| CC(C(=O)O)C(O)C(N)=O → CC(=CC(N)=O)C(=O)O + O (water) | reverse of the addition of water to the C=C bond | 53.6 | 7.2 |
| C=CP(C)C + CC=NC#N → CP(C)C=CC=NC#N + C (methane) | reverse of the exchange of groups with methane | -37.6 | -27.7 |
| CP(C)C1CC=CCC1C=NC#N → CP(C)C=CC=NC#N + C=CC=C (1,3-butadiene) | reverse of the Diels-Alder reaction with 1,3-butadiene | 142.3 | 76.7 |